Geometry, computed (isolated molecules, Å, at the energy minimum):

25
C11H11BrO2
Br -4.5431 -1.6253 -2.8007
H -2.0384 -2.4781 1.3428
O 0.2937 -1.9753 1.0426
C 2.2758 1.8420 -1.0851
H 3.4604 1.7687 2.0872
C -0.6198 -1.2645 0.2217
C -1.9422 -1.9310 0.4121
O -2.1164 -0.5006 -2.1467
C 1.5284 1.0641 1.4729
C 0.6379 0.8831 0.4156
H 1.1431 -1.5279 0.9847
C -0.6927 0.2170 0.6258
H 2.5620 2.1470 -2.0818
H -0.3176 -1.3209 -0.8265
H 1.2335 0.7682 2.4718
H 0.3404 1.1368 -1.6942
C 3.1580 2.0198 -0.0225
H -3.9052 -2.4309 -0.1760
H 4.1296 2.4613 -0.1926
C 1.0265 1.2754 -0.8677
C 2.7825 1.6303 1.2567
H -1.4590 0.7039 0.0238
C -2.9570 -1.2234 -1.7173
H -0.9874 0.2716 1.6747
C -2.9930 -1.9111 -0.4214
SMILES: O=C(Br)/C=C\[C@H](O)Cc1ccccc1

25
C6H8N8O3
C -0.1112 1.7586 0.0825
C 1.8668 1.5482 1.7793
O 2.1687 1.0590 -0.3253
H -0.0511 2.6621 -0.5254
O -0.8648 -4.8946 -0.2271
N 3.1807 1.1815 1.5985
N 3.4019 0.8876 0.4037
N -0.4197 -0.6565 -0.5230
H -0.7372 2.8575 1.8287
H -1.8180 2.2435 -3.0817
H -0.1928 -5.3820 0.2557
C -1.0842 2.0131 1.2358
H -1.1620 1.1367 1.8741
C -0.6180 0.7009 -0.8636
O -1.3873 2.2518 -2.2235
H -2.0675 2.2557 0.8393
H -0.4473 -4.0811 -1.9644
N -0.2202 -1.0291 0.7355
C -0.2618 -2.6918 -0.5714
N -0.1059 -2.3269 0.7246
N -1.2421 0.8943 -1.9582
N -0.4713 -1.6730 -1.3851
N -0.0991 -3.9958 -1.0188
H 1.4774 1.8196 2.7408
C 1.2662 1.4604 0.5689
SMILES: C[C@H](/C(=N\O)n1nnc(NO)n1)c1cnno1

19
C8H8ClNO
O 1.5221 -0.9311 2.7569
H -0.9143 3.0084 -2.2539
H 0.2594 -2.3765 -0.2890
C -0.6352 2.1012 -1.7372
C 0.1093 2.1665 -0.5630
H -1.5956 0.8062 -3.1540
C -0.2352 -1.6354 1.6222
C 0.0974 -0.2435 -0.4083
N 0.1906 -1.3821 2.7945
H 1.7126 -0.8157 3.6904
H 1.5609 -1.5039 0.5330
H -0.9535 -1.2646 -1.9716
C 0.4939 -1.5056 0.3207
C -1.0166 0.8650 -2.2432
Cl -1.8751 -2.1619 1.5341
C 0.4734 1.0010 0.0985
H 1.0517 1.0486 1.0120
C -0.6532 -0.3023 -1.5783
H 0.4073 3.1258 -0.1639
SMILES: O/N=C(/Cl)Cc1ccccc1

19
C8H8ClNO
H -1.5234 1.8064 0.6623
H 2.0487 -3.2326 2.7858
H 0.4753 -1.4516 -1.2520
H -0.8754 3.3001 -1.1949
C -0.5731 0.0784 -0.1759
O 1.7939 -2.3089 2.8492
H -1.2588 -1.8109 0.5872
C 0.1627 1.7651 -2.2775
H 1.1162 0.0341 -3.1187
H -1.7658 -0.4076 1.5359
C -0.5802 2.2605 -1.2129
C -0.9444 -0.8386 0.9633
N 0.7245 -2.2395 1.9657
C 0.1762 -0.4111 -1.2450
H 0.4448 2.4168 -3.0923
C 0.2075 -1.0807 1.8878
C -0.9465 1.4190 -0.1673
C 0.5402 0.4259 -2.2921
Cl 0.7775 0.2750 2.7913
SMILES: O/N=C(\Cl)Cc1ccccc1

18
C6H10O2
O -1.3580 -0.9961 1.8791
C 0.0652 0.9571 -0.0890
H 0.6452 1.8765 -0.2242
C -1.9714 -0.0546 1.0198
H -0.4529 -1.0978 1.5695
H 2.6472 -1.0056 0.3057
C -1.1272 1.1934 0.8107
C 1.6363 -1.0670 -1.5344
C 2.0101 -0.3656 -0.3004
H -0.7957 1.5686 1.7798
H -1.7417 1.9680 0.3458
H 1.0364 -2.1538 -3.4307
H -2.9173 0.2109 1.4886
H -2.1986 -0.5069 0.0466
H 2.5741 0.5377 -0.5528
H -0.2653 0.6119 -1.0738
O 0.8976 -0.0357 0.5038
C 1.3157 -1.6409 -2.5440
SMILES: C#CCOCCCO